## Bond lengths and angles of C#C[C@@]12CCCC[C@@H]1CCCC[C@H]2OC, calculated (gas phase, atoms numbered as in the SMILES, hydrogens last)

bond     length (Å)
C1#C2    1.207
C2-C3    1.471
C3-C4    1.551
C4-C5    1.519
C5-C6    1.520
C6-C7    1.519
C7-C8    1.535
C8-C9    1.544
C9-C10   1.526
C10-C11  1.526
C11-C12  1.525
C12-C13  1.526
C13-O14  1.421
O14-C15  1.407
C8-C3    1.558
C13-C3   1.554
C1-H16   1.061
C4-H17   1.094
C4-H18   1.086
C5-H19   1.091
C5-H20   1.093
C6-H21   1.094
C6-H22   1.091
C7-H23   1.095
C7-H24   1.093
C8-H25   1.094
C9-H26   1.092
C9-H27   1.095
C10-H28  1.092
C10-H29  1.089
C11-H30  1.092
C11-H31  1.095
C12-H32  1.091
C12-H33  1.090
C13-H34  1.099
C15-H35  1.096
C15-H36  1.093
C15-H37  1.087

angle      value (degrees)
C1-C2-C3   175.2
C2-C3-C4   104.4
C2-C3-C8   109.7
C2-C3-C13  111.2
C4-C3-C8   108.4
C4-C3-C13  111.7
C8-C3-C13  111.2
C3-C4-C5   114.0
C4-C5-C6   109.6
C5-C6-C7   109.5
C6-C7-C8   114.6
C7-C8-C9   106.9
C7-C8-C3   112.3
C9-C8-C3   117.5